Tautomers (calculated, isolated molecules, 298.15 K, ±1.9 kJ/mol)

tautomer A,tautomer B,ΔH (A to B) (kJ/mol),ΔG (A to B) (kJ/mol)
CS(=O)(=O)CC(=O)OO,CS(=O)(=O)C=C(O)OO,69,69
CCNc1cccc(O)c1,CCN=C1C=CCC(=O)C1,74,71
CCNc1cccc(O)c1,CCNC1=CC(=O)CC=C1,47,43
CCNc1cccc(O)c1,CCNC1=CC(=O)C=CC1,47,45
CCNc1cccc(O)c1,CCN=C1CC=CC(=O)C1,76,76